## Electron affinities of radicals (calculated, isolated molecules, 298.15 K, machine-learned potential, ±0.5 kcal/mol)

| radical | anion | electron affinity (kcal/mol) |
| --- | --- | --- |
| [NH]c1cccc2cc(N)[nH]c12 | [NH-]c1cccc2cc(N)[nH]c12 | 34.5 |
| [NH]c1cc2cccc(N)c2[nH]1 | [NH-]c1cc2cccc(N)c2[nH]1 | 37.2 |
| [NH]c1cc2ccccc2[nH]1 | [NH-]c1cc2ccccc2[nH]1 | 38.0 |
| [NH]c1cc2cccc(F)c2[nH]1 | [NH-]c1cc2cccc(F)c2[nH]1 | 42.4 |
| [NH]c1cccc2cc(C(=O)O)[nH]c12 | [NH-]c1cccc2cc(C(=O)O)[nH]c12 | 43.9 |
| [NH]c1cccc2cc(C=O)[nH]c12 | [NH-]c1cccc2cc(C=O)[nH]c12 | 45.9 |
| NC1=Cc2cccc(N)c2[N]1 | Nc1cc2cccc(N)c2[n-]1 | 49.1 |
| NC1=Cc2ccccc2[N]1 | Nc1cc2ccccc2[n-]1 | 49.6 |
| [NH]c1cc2cccc([N+](=O)[O-])c2[nH]1 | [NH-]c1cc2cccc([N+](=O)[O-])c2[nH]1 | 52.3 |
| NC1=Cc2cccc(F)c2[N]1 | Nc1cc2cccc(F)c2[n-]1 | 54.5 |
| NC1=Cc2cccc([N+](=O)[O-])c2[N]1 | Nc1cc2cccc([N+](=O)[O-])c2[n-]1 | 64.0 |
| Nc1cccc2c1[N]C(C=O)=C2 | Nc1cccc2cc(C=O)[n-]c12 | 64.2 |
| Nc1cccc2c1[N]C(C(=O)O)=C2 | Nc1cccc2cc(C(=O)O)[n-]c12 | 69.2 |
| Nc1cccc2cc(C([O])=O)[nH]c12 | Nc1cccc2cc(C(=O)[O-])[nH]c12 | 90.7 |